A distorted molecule: calculated forces (eV/Å, ±0.009) and positions (Å); atoms in the order of the SMILES, hydrogens last

## CC(=O)N[C@H](O)CC(=O)Cc1ccco1

Energy above the relaxed shape: 4.759 eV

28
forces, positions
C 2.943 -7.455 3.034 -2.746 2.896 -1.590
C -3.864 9.221 -7.241 -1.642 2.839 -0.391
O 0.949 -0.053 1.024 -1.102 3.924 -0.186
N 4.197 -4.243 7.808 -1.470 1.787 0.158
C 1.120 1.946 -1.023 -0.542 1.695 1.324
O -1.637 0.742 -0.013 0.814 1.973 0.832
C 3.222 -1.251 1.958 -0.603 0.363 1.921
C 5.618 3.453 7.094 -0.204 -0.773 0.896
O -5.192 -3.530 -5.740 -1.031 -1.155 0.241
C -2.829 -0.332 -4.656 1.347 -1.280 1.079
C -1.153 0.401 1.780 1.603 -2.257 -0.083
C 1.194 7.385 -7.718 1.599 -3.694 -0.010
C -1.660 5.009 0.914 1.965 -3.985 -1.435
C 0.619 -1.910 0.843 1.898 -2.735 -2.171
O 0.832 -5.753 2.672 1.644 -1.566 -1.401
H -3.300 2.213 1.045 -3.518 3.388 -1.212
H 0.033 2.744 0.077 -2.990 1.730 -1.790
H 1.392 1.746 -3.086 -2.217 3.258 -2.354
H -2.158 -4.050 -1.571 -1.837 0.979 -0.102
H -0.705 -0.441 -0.942 -0.696 2.478 2.105
H 0.451 -1.140 0.345 0.675 2.897 0.477
H -0.750 0.047 -0.956 0.217 0.382 2.715
H -0.624 -0.244 -0.755 -1.466 0.184 2.555
H 0.326 -0.603 1.848 1.423 -1.775 1.985
H 0.691 0.724 0.451 1.919 -0.398 0.927
H 0.256 -2.635 3.922 1.710 -4.227 0.801
H 0.471 -1.802 -1.402 2.062 -4.955 -1.750
H -0.441 -0.191 0.288 2.232 -2.523 -3.185